Computed positions (Å), displacements from the relaxed shape (Å), forces (eV/Å, ±0.009) and work on the way back, half of force times distance (eV), distorted molecules. Atoms in the order of the SMILES, hydrogens last

## C=C[C@@H](N)C(=O)NCCF

21
positions, displacements, forces, work
C -3.290 1.150 0.067 0.064 0.012 -0.049 -11.768 3.102 -5.204 0.230
C -2.298 0.829 0.654 -0.072 0.016 -0.089 10.621 -3.913 4.671 0.622
C -1.204 -0.328 0.250 0.069 -0.064 -0.044 -3.310 9.253 -2.870 0.347
N -1.393 -0.673 -1.042 0.105 0.147 -0.009 -4.097 -6.622 -4.782 0.680
C 0.158 0.223 0.429 -0.007 -0.019 -0.029 -6.972 -3.931 -4.674 -0.130
O 0.407 0.751 1.393 -0.099 -0.122 -0.053 3.962 4.975 7.843 0.707
N 0.790 -0.112 -0.610 -0.213 -0.030 -0.065 10.587 7.040 4.670 1.385
C 2.382 0.420 -0.375 -0.029 0.192 0.080 -2.444 -6.094 -8.303 0.882
C 3.056 -0.615 0.267 -0.112 0.153 -0.122 5.391 -5.394 8.334 1.223
F 3.174 -2.007 -0.209 0.037 0.006 0.021 -0.783 2.491 -0.856 0.016
H -3.725 0.654 -0.816 -0.046 0.020 -0.031 0.614 -0.156 0.221 0.019
H -4.125 1.871 0.449 -0.136 -0.054 -0.045 2.123 -0.788 -0.495 0.112
H -1.906 1.398 1.439 0.021 0.064 -0.203 0.131 0.596 1.532 0.135
H -1.206 -0.970 0.936 0.136 0.120 -0.072 -0.927 -6.131 4.936 0.609
H -1.694 -0.046 -1.817 0.051 0.036 -0.137 0.330 -0.082 1.789 0.116
H -2.142 -1.561 -1.105 0.129 -0.090 -0.087 2.595 3.136 -0.016 -0.027
H 0.772 -0.578 -1.359 0.124 0.140 -0.119 -1.456 -4.519 -6.608 0.013
H 2.627 1.294 0.018 0.111 0.080 0.022 0.148 4.037 1.446 -0.186
H 2.929 0.184 -1.542 0.100 -0.068 -0.083 -1.811 1.583 2.763 0.259
H 2.649 -0.980 1.492 -0.062 -0.110 0.122 0.916 1.793 -3.574 0.345
H 4.331 -0.353 0.494 0.120 0.120 0.003 -3.855 -0.376 -0.825 0.255

Sum of the work: 7.613 eV. Energy above the relaxed shape: 8.246 eV

## C=CC[C@@H]1C[C@@H]1/C=C/C(F)F

23
positions, displacements, forces, work
C -1.120 -1.867 -0.697 0.015 0.204 0.250 3.082 -10.133 -8.125 2.026
C -2.028 -1.092 -0.811 0.000 0.000 0.000 -6.450 7.551 1.520 0.000
C -2.056 -0.085 0.301 0.000 0.000 0.000 -0.939 1.146 0.302 0.000
C -1.059 -0.325 1.404 0.000 0.000 0.000 -0.030 0.103 0.010 0.000
C -0.507 0.827 2.178 0.000 0.000 0.000 -0.019 0.040 -0.019 0.000
C 0.403 0.051 1.251 0.000 0.000 0.000 0.007 -0.010 0.032 0.000
C 0.897 0.669 0.016 0.000 0.000 0.000 -0.038 0.022 0.020 0.000
C 2.108 0.451 -0.499 0.000 0.000 0.000 0.048 -0.031 -0.001 0.000
C 2.544 1.100 -1.756 0.000 0.000 0.000 0.029 -0.003 -0.028 0.000
F 3.659 1.858 -1.548 0.000 0.000 0.000 -0.012 -0.008 0.008 0.000
F 2.895 0.163 -2.682 0.000 0.000 0.000 -0.001 -0.001 0.011 0.000
H -0.331 -2.210 -0.237 0.000 0.000 0.000 3.617 -0.614 3.222 0.000
H -1.183 -2.753 -1.784 0.000 0.000 0.000 0.394 2.161 2.929 0.000
H -2.809 -0.989 -1.556 0.000 0.000 0.000 0.346 -0.396 -0.070 0.000
H -3.059 -0.066 0.736 0.000 0.000 0.000 -0.005 0.080 0.098 0.000
H -1.914 0.915 -0.120 0.000 0.000 0.000 -0.005 0.073 0.067 0.000
H -1.221 -1.239 1.961 0.000 0.000 0.000 0.000 -0.004 0.015 0.000
H -0.795 1.819 1.856 0.000 0.000 0.000 0.008 -0.014 0.012 0.000
H -0.346 0.721 3.239 0.000 0.000 0.000 -0.002 -0.003 0.005 0.000
H 1.106 -0.616 1.732 0.000 0.000 0.000 -0.004 0.011 -0.007 0.000
H 0.228 1.346 -0.505 0.000 0.000 0.000 0.001 -0.005 0.005 0.000
H 2.824 -0.211 -0.027 0.000 0.000 0.000 -0.012 0.018 -0.007 0.000
H 1.781 1.738 -2.198 0.000 0.000 0.000 -0.015 0.017 0.001 0.000

Sum of the work: 2.026 eV. Energy above the relaxed shape: 2.523 eV